**Electron affinities of radicals, calculated (isolated molecules, 298.15 K, ±0.5 kcal/mol)**

radical,anion,electron affinity (kcal/mol)
[NH]c1nc(C2CC2)cs1,[NH-]c1nc(C2CC2)cs1,44.3